Bonds broken and formed (computed, gas phase, 298.15 K, bond dissociation enthalpies in kcal/mol, from a machine-learned potential, ±0.5 kcal/mol)

CSc1cc(C2CC2)[nH]n1 + hydrogen fluoride (F) -> fluorocyclopropane (FC1CC1) + CSc1cc[nH]n1
Broken: C-C in CSc1cc(C2CC2)[nH]n1 119.8, F-H in hydrogen fluoride (F) 136.3
Formed: C-F in fluorocyclopropane (FC1CC1) 119.8, C-H in CSc1cc[nH]n1 119.3
ΔH = 256.1 - 239.1 = 17.0 kcal/mol

CSc1cc(F)[nH]n1 + hydrogen bromide (Br) -> bromomethane (CBr) + Fc1cc(S)n[nH]1
Broken: C-S in CSc1cc(F)[nH]n1 69.1, Br-H in hydrogen bromide (Br) 87.2
Formed: C-Br in bromomethane (CBr) 70.2, S-H in Fc1cc(S)n[nH]1 81.4
ΔH = 156.3 - 151.6 = 4.7 kcal/mol

CSc1cc(NC(C)=O)n[nH]1 + methane (C) -> acetone (CC(C)=O) + CSc1cc(N)n[nH]1
Broken: C-N in CSc1cc(NC(C)=O)n[nH]1 84.2, C-H in methane (C) 104.7
Formed: C-C in acetone (CC(C)=O) 84.2, N-H in CSc1cc(N)n[nH]1 90.7
ΔH = 188.9 - 174.9 = 14.0 kcal/mol